Conformers of CC(C)[C@H]1CC[C@H](c2ccc(N)cc2)C1, computed (isolated molecules, atoms numbered as in the SMILES, hydrogens last, ±0.4 kJ/mol)

conformer: shape | energy above the lowest (kJ/mol)
1: C1-C2-C4-C5 180°; C6-C7-C8-C9 -64°; C10-C11-N12-H31 -155° | 0.00
2: C1-C2-C4-C5 57°; C6-C7-C8-C9 110°; C10-C11-N12-H31 -156° | 0.10
3: C1-C2-C4-C5 177°; C6-C7-C8-C9 -65°; C10-C11-N12-H31 28° | 0.12
4: C1-C2-C4-C5 55°; C6-C7-C8-C9 -167°; C10-C11-N12-H31 156° | 3.43
5: C1-C2-C4-C5 -68°; C6-C7-C8-C9 -61°; C10-C11-N12-H31 -28° | 3.88